Calculated bond dissociation enthalpy by substituent (gas phase, 298.15 K, machine-learned potential, ±0.6 kcal/mol):

| substituent | molecule | product | bond dissociation enthalpy (kcal/mol) |
| --- | --- | --- | --- |
| isopropyl | CC(C)N1CCN(C(C)(C)C)CC1 | CC(C)N1[CH]CN(C(C)(C)C)CC1 + [H] | 92.1 |
| vinyl | C=CN1CCN(C(C)(C)C)CC1 | C=CN1[CH]CN(C(C)(C)C)CC1 + [H] | 92.2 |
| tert-butyl | CC(C)(C)N1CCN(C(C)(C)C)CC1 | CC(C)(C)N1[CH]CN(C(C)(C)C)CC1 + [H] | 92.2 |
| phenyl | CC(C)(C)N1CCN(c2ccccc2)CC1 | CC(C)(C)N1C[CH]N(c2ccccc2)CC1 + [H] | 92.8 |
| carbamoyl | CC(C)(C)N1CCN(C(N)=O)CC1 | CC(C)(C)N1C[CH]N(C(N)=O)CC1 + [H] | 92.9 |
| H | CC(C)(C)N1CCNCC1 | CC(C)(C)N1C[CH]NCC1 + [H] | 93.0 |
| ethyl | CCN1CCN(C(C)(C)C)CC1 | CCN1[CH]CN(C(C)(C)C)CC1 + [H] | 93.2 |
| aminomethyl | CC(C)(C)N1CCN(CN)CC1 | CC(C)(C)N1C[CH]N(CN)CC1 + [H] | 93.2 |
| nitro | CC(C)(C)N1CCN([N+](=O)[O-])CC1 | CC(C)(C)N1C[CH]N([N+](=O)[O-])CC1 + [H] | 93.9 |
| amino | CC(C)(C)N1CCN(N)CC1 | CC(C)(C)N1C[CH]N(N)CC1 + [H] | 94.0 |
| acetyl | CC(=O)N1CCN(C(C)(C)C)CC1 | CC(=O)N1[CH]CN(C(C)(C)C)CC1 + [H] | 94.0 |
| formyl | CC(C)(C)N1CCN(C=O)CC1 | CC(C)(C)N1C[CH]N(C=O)CC1 + [H] | 94.2 |
| methoxycarbonyl | COC(=O)N1CCN(C(C)(C)C)CC1 | COC(=O)N1[CH]CN(C(C)(C)C)CC1 + [H] | 94.5 |
| ethynyl | C#CN1CCN(C(C)(C)C)CC1 | C#CN1[CH]CN(C(C)(C)C)CC1 + [H] | 94.6 |
| mercapto | CC(C)(C)N1CCN(S)CC1 | CC(C)(C)N1C[CH]N(S)CC1 + [H] | 94.9 |
| acetamido | CC(=O)NN1CCN(C(C)(C)C)CC1 | CC(=O)NN1[CH]CN(C(C)(C)C)CC1 + [H] | 95.1 |
| methylsulfonyl | CC(C)(C)N1CCN(S(C)(=O)=O)CC1 | CC(C)(C)N1C[CH]N(S(C)(=O)=O)CC1 + [H] | 95.5 |
| trifluoromethyl | CC(C)(C)N1CCN(C(F)(F)F)CC1 | CC(C)(C)N1C[CH]N(C(F)(F)F)CC1 + [H] | 96.4 |
| acetoxy | CC(=O)ON1CCN(C(C)(C)C)CC1 | CC(=O)ON1[CH]CN(C(C)(C)C)CC1 + [H] | 96.4 |
| fluoro | CC(C)(C)N1CCN(F)CC1 | CC(C)(C)N1C[CH]N(F)CC1 + [H] | 97.3 |

| substituent | molecule | product | bond dissociation enthalpy (kcal/mol) |
| --- | --- | --- | --- |
| methoxy | COCC(=O)CC(F)(F)F | COCC(=O)[CH]C(F)(F)F + [H] | 97.5 |
| vinyl | C=CCC(=O)CC(F)(F)F | C=CCC(=O)[CH]C(F)(F)F + [H] | 97.9 |
| tert-butyl | CC(C)(C)CC(=O)CC(F)(F)F | CC(C)(C)CC(=O)[CH]C(F)(F)F + [H] | 98.0 |
| benzyl | O=C(CCc1ccccc1)CC(F)(F)F | O=C([CH]C(F)(F)F)CCc1ccccc1 + [H] | 98.1 |
| ethynyl | C#CCC(=O)CC(F)(F)F | C#CCC(=O)[CH]C(F)(F)F + [H] | 98.1 |
| chloro | O=C(CCl)CC(F)(F)F | O=C([CH]C(F)(F)F)CCl + [H] | 98.1 |
| aminomethyl | NCCC(=O)CC(F)(F)F | NCCC(=O)[CH]C(F)(F)F + [H] | 98.1 |
| hydroxy | O=C(CO)CC(F)(F)F | O=C([CH]C(F)(F)F)CO + [H] | 98.2 |
| dimethylamino | CN(C)CC(=O)CC(F)(F)F | CN(C)CC(=O)[CH]C(F)(F)F + [H] | 98.4 |
| isopropyl | CC(C)CC(=O)CC(F)(F)F | CC(C)CC(=O)[CH]C(F)(F)F + [H] | 98.5 |
| phosphono | O=C(CC(F)(F)F)CP(=O)(O)O | O=C([CH]C(F)(F)F)CP(=O)(O)O + [H] | 98.5 |
| mercapto | O=C(CS)CC(F)(F)F | O=C([CH]C(F)(F)F)CS + [H] | 98.5 |
| ethyl | CCCC(=O)CC(F)(F)F | CCCC(=O)[CH]C(F)(F)F + [H] | 98.6 |
| methylsulfonyl | CS(=O)(=O)CC(=O)CC(F)(F)F | CS(=O)(=O)CC(=O)[CH]C(F)(F)F + [H] | 98.6 |
| nitro | O=C(C[N+](=O)[O-])CC(F)(F)F | O=C([CH]C(F)(F)F)C[N+](=O)[O-] + [H] | 98.7 |
| cyano | N#CCC(=O)CC(F)(F)F | N#CCC(=O)[CH]C(F)(F)F + [H] | 99.0 |
| bromo | O=C(CBr)CC(F)(F)F | O=C([CH]C(F)(F)F)CBr + [H] | 99.1 |
| acetyl | CC(=O)CC(=O)CC(F)(F)F | CC(=O)CC(=O)[CH]C(F)(F)F + [H] | 99.2 |
| methoxycarbonyl | COC(=O)CC(=O)CC(F)(F)F | COC(=O)CC(=O)[CH]C(F)(F)F + [H] | 99.3 |
| formyl | O=CCC(=O)CC(F)(F)F | O=CCC(=O)[CH]C(F)(F)F + [H] | 99.6 |

| substituent | molecule | product | bond dissociation enthalpy (kcal/mol) |
| --- | --- | --- | --- |
| vinyl | C=CC(NC(=O)c1ccccc1)C(C)(C)C | C=C[C](NC(=O)c1ccccc1)C(C)(C)C + [H] | 84.7 |
| acetyl | CC(=O)C(NC(=O)c1ccccc1)C(C)(C)C | CC(=O)[C](NC(=O)c1ccccc1)C(C)(C)C + [H] | 89.5 |
| cyano | CC(C)(C)C(C#N)NC(=O)c1ccccc1 | CC(C)(C)[C](C#N)NC(=O)c1ccccc1 + [H] | 89.9 |
| hydroxymethyl | CC(C)(C)C(CO)NC(=O)c1ccccc1 | CC(C)(C)[C](CO)NC(=O)c1ccccc1 + [H] | 91.4 |
| carboxy | CC(C)(C)C(NC(=O)c1ccccc1)C(=O)O | CC(C)(C)[C](NC(=O)c1ccccc1)C(=O)O + [H] | 91.6 |
| amino | CC(C)(C)C(N)NC(=O)c1ccccc1 | CC(C)(C)[C](N)NC(=O)c1ccccc1 + [H] | 91.7 |
| mercapto | CC(C)(C)C(S)NC(=O)c1ccccc1 | CC(C)(C)[C](S)NC(=O)c1ccccc1 + [H] | 91.9 |
| methoxycarbonyl | COC(=O)C(NC(=O)c1ccccc1)C(C)(C)C | COC(=O)[C](NC(=O)c1ccccc1)C(C)(C)C + [H] | 92.7 |
| carbamoyl | CC(C)(C)C(NC(=O)c1ccccc1)C(N)=O | CC(C)(C)[C](NC(=O)c1ccccc1)C(N)=O + [H] | 93.2 |
| nitro | CC(C)(C)C(NC(=O)c1ccccc1)[N+](=O)[O-] | CC(C)(C)[C](NC(=O)c1ccccc1)[N+](=O)[O-] + [H] | 94.1 |
| H | CC(C)(C)CNC(=O)c1ccccc1 | CC(C)(C)[CH]NC(=O)c1ccccc1 + [H] | 94.1 |
| aminomethyl | CC(C)(C)C(CN)NC(=O)c1ccccc1 | CC(C)(C)[C](CN)NC(=O)c1ccccc1 + [H] | 94.5 |
| methylthio | CSC(NC(=O)c1ccccc1)C(C)(C)C | CS[C](NC(=O)c1ccccc1)C(C)(C)C + [H] | 94.9 |
| methyl | CC(NC(=O)c1ccccc1)C(C)(C)C | C[C](NC(=O)c1ccccc1)C(C)(C)C + [H] | 95.4 |
| ethyl | CCC(NC(=O)c1ccccc1)C(C)(C)C | CC[C](NC(=O)c1ccccc1)C(C)(C)C + [H] | 95.7 |
| tert-butyl | CC(C)(C)C(NC(=O)c1ccccc1)C(C)(C)C | CC(C)(C)[C](NC(=O)c1ccccc1)C(C)(C)C + [H] | 96.5 |
| cyclopropyl | CC(C)(C)C(NC(=O)c1ccccc1)C1CC1 | CC(C)(C)[C](NC(=O)c1ccccc1)C1CC1 + [H] | 96.8 |
| bromo | CC(C)(C)C(Br)NC(=O)c1ccccc1 | CC(C)(C)[C](Br)NC(=O)c1ccccc1 + [H] | 99.1 |
| acetoxy | CC(=O)OC(NC(=O)c1ccccc1)C(C)(C)C | CC(=O)O[C](NC(=O)c1ccccc1)C(C)(C)C + [H] | 100.0 |
| fluoro | CC(C)(C)C(F)NC(=O)c1ccccc1 | CC(C)(C)[C](F)NC(=O)c1ccccc1 + [H] | 101.2 |